Computed length of the C-C bond by substituent (gas phase)

{"substituent": "fluoromethyl", "molecule": "O=C(O)C(=O)CF", "length_of_the_c_c_bond_angstrom": 1.532}
{"substituent": "acetyl", "molecule": "CC(=O)C(=O)C(=O)O", "length_of_the_c_c_bond_angstrom": 1.525}
{"substituent": "carboxymethyl", "molecule": "O=C(O)CC(=O)C(=O)O", "length_of_the_c_c_bond_angstrom": 1.534}
{"substituent": "formyl", "molecule": "O=CC(=O)C(=O)O", "length_of_the_c_c_bond_angstrom": 1.523}
{"substituent": "4-fluorophenyl", "molecule": "O=C(O)C(=O)c1ccc(F)cc1", "length_of_the_c_c_bond_angstrom": 1.549}
{"substituent": "isopropenyl", "molecule": "C=C(C)C(=O)C(=O)O", "length_of_the_c_c_bond_angstrom": 1.550}
{"substituent": "methylthio", "molecule": "CSC(=O)C(=O)O", "length_of_the_c_c_bond_angstrom": 1.534}
{"substituent": "H", "molecule": "O=CC(=O)O", "length_of_the_c_c_bond_angstrom": 1.524}
{"substituent": "4-cyanophenyl", "molecule": "N#Cc1ccc(C(=O)C(=O)O)cc1", "length_of_the_c_c_bond_angstrom": 1.548}
{"substituent": "benzyl", "molecule": "O=C(O)C(=O)Cc1ccccc1", "length_of_the_c_c_bond_angstrom": 1.540}
{"substituent": "trifluoromethyl", "molecule": "O=C(O)C(=O)C(F)(F)F", "length_of_the_c_c_bond_angstrom": 1.534}
{"substituent": "2-oxopropyl", "molecule": "CC(=O)CC(=O)C(=O)O", "length_of_the_c_c_bond_angstrom": 1.535}